Reaction enthalpies from bond strengths (computed, isolated molecules, 298.15 K, bond dissociation enthalpies in kcal/mol, machine-learned potential, ±0.5 kcal/mol):

C=CCCc1cccc(C(F)(F)F)c1 + hydrogen bromide (Br) -> FC(F)(F)c1cccc(CCBr)c1 + ethylene (C=C): ΔH 6.3 kcal/mol
  broken: C-C in C=CCCc1cccc(C(F)(F)F)c1 100.9, Br-H in hydrogen bromide (Br) 87.2
  formed: C-Br in FC(F)(F)c1cccc(CCBr)c1 71.3, C-H in ethylene (C=C) 110.5

Nc1cnccn1 + water (O) -> Oc1cnccn1 + ammonia (N): ΔH 2.3 kcal/mol
  broken: C-N in Nc1cnccn1 105.1, O-H in water (O) 118.6
  formed: C-O in Oc1cnccn1 114.2, N-H in ammonia (N) 107.2

C#CN1CCOC(CO)C1 + bromine (BrBr) -> bromoacetylene (C#CBr) + OCC1CN(Br)CCO1: ΔH 16.9 kcal/mol
  broken: C-N in C#CN1CCOC(CO)C1 114.0, Br-Br in bromine (BrBr) 46.0
  formed: C-Br in bromoacetylene (C#CBr) 95.3, N-Br in OCC1CN(Br)CCO1 47.8

NCCC(CC=O)C(F)(F)F + hydrogen chloride (Cl) -> NCCC(Cl)CC=O + fluoroform (FC(F)F): ΔH 10.9 kcal/mol
  broken: C-C in NCCC(CC=O)C(F)(F)F 98.9, Cl-H in hydrogen chloride (Cl) 103.0
  formed: C-Cl in NCCC(Cl)CC=O 84.4, C-H in fluoroform (FC(F)F) 106.6